A distorted molecule, calculated positions (Å), displacements from the relaxed shape (Å), forces (meV/Å, ±9) and work on the way back, half of force times distance (meV). Atoms in the order of the SMILES, hydrogens last

O=C(O)C[C@@H]1CC[C@@H](F)CC1:

atom x y z dx dy dz Fx Fy Fz work
O1 2.188 -0.053 -2.295 -0.046 0.003 -0.006 944 -6125 -3032 22
C2 1.899 0.838 -1.697 -0.164 -0.183 0.081 3618 7332 -3549 1111
O3 2.510 2.368 -2.417 -0.005 0.205 -0.082 382 -3378 -1157 300
C4 1.374 1.232 -0.539 0.000 -0.044 -0.072 -916 2822 8749 377
C5 0.748 0.154 0.272 0.206 0.056 0.255 -5080 -334 -4927 1161
C6 -0.778 -0.062 -0.996 -0.096 0.060 -0.127 4298 860 7006 625
C7 -1.466 -1.047 -0.393 0.066 0.238 -0.026 -6117 -12823 1990 1754
C8 -2.030 -1.009 1.090 -0.090 0.045 0.021 2572 -1203 -39 143
F9 -2.915 -2.223 1.709 -0.239 -0.075 0.188 2722 3723 -2428 693
C10 -0.797 -0.773 1.906 -0.058 0.087 -0.061 1821 -4430 6741 451
C11 0.120 0.331 1.648 0.009 0.027 0.181 1527 2253 -4586 378
H12 3.061 2.012 -3.246 0.091 0.106 -0.100 -1881 988 2744 170
H13 2.142 1.411 0.312 -0.020 -0.104 0.059 289 890 -2200 114
H14 0.805 2.165 -0.600 0.038 -0.013 -0.037 179 -269 -160 -8
H15 1.136 -0.743 -0.111 -0.029 0.056 -0.073 844 -1681 801 89
H16 -0.392 -0.193 -1.856 -0.020 0.115 0.042 2481 -1016 -6009 209
H17 -1.340 0.717 -0.837 -0.057 -0.078 0.036 -2294 5265 135 138
H18 -2.396 -1.387 -0.969 0.025 0.027 0.017 612 863 233 -21
H19 -1.079 -2.289 -0.354 -0.120 -0.075 0.063 158 3421 -429 151
H20 -2.455 -0.083 1.106 0.148 0.103 -0.030 -3109 1932 716 141
H21 -0.950 -0.509 3.142 0.121 0.180 0.151 -569 -1413 -3108 396
H22 -0.104 -1.827 1.929 0.050 -0.045 -0.028 -1951 2650 -38 108
H23 -0.464 1.268 1.425 -0.002 0.033 -0.115 665 -311 1273 79
H24 1.066 0.465 2.199 0.078 0.040 0.094 -1197 -19 1276 -13

Sum of the work: 8568 meV. Energy above the relaxed shape: 9985 meV